**Calculated enthalpies of isomers (gas phase, 298.15 K)**

**C18H15N3O2S (±1 kcal/mol)**

isomer	enthalpy above the lowest of these (kcal/mol)
O=C(Nc1cccc2ccsc12)c1nc2cccc(CCO)c2[nH]1	0.0
N#Cc1ccc([C@H](COc2cccc3c2CCC3)c2nnco2)s1	65.1
C(#Cc1cnc(Cc2ccc3c(c2)CCC3)o1)OCc1ncns1	92.8

**C11H19NS (±0.6 kcal/mol)**

isomer	enthalpy above the lowest of these (kcal/mol)
C1CC[C@]23NCCC[C@H]2SC[C@H]3C1	0.0
C1C[C@H]2C[C@H]3CCS[C@@H]3C[C@@H]2CN1	0.5
C1CC[C@H]2S[C@H]3NCC[C@H]3C[C@@H]2C1	2.3
C1CC[C@]23SCCC[C@H]2NC[C@@H]3C1	3.8
C1CS[C@]23CNCC[C@H]2CC[C@@H]3C1	4.5
C1C[C@H]2[C@H]3CCNC[C@@H]3CS[C@H]2C1	4.8
C1CC[C@H]2SC[C@H]3NCC[C@H]3[C@H]2C1	6.3
C1CC[C@]23CSCN[C@@H]2CC[C@@H]3C1	6.8
C=C[C@]12CCCC[C@@]1(SC)CCN2	23.7
C#C[C@H]1CC[C@](C(C)C)(N(C)C)S1	58.3

**C9H18N2O2Si (±0.2 kcal/mol)**

isomer	enthalpy above the lowest of these (kcal/mol)
CN(C)[C@H]1C(=O)NC(=O)[C@@H]1[Si](C)(C)C	0.0
CN(C)[C@H]1C(=O)NC(=O)[C@H]1[Si](C)(C)C	2.5

**C16H27NO (±0.3 kcal/mol)**

isomer	enthalpy above the lowest of these (kcal/mol)
C[C@H]1CC[C@H]([C@@H](C)c2cocn2)[C@@H](C(C)(C)C)C1	0.0
C[C@H]1CC[C@H]([C@H](C)c2cocn2)[C@@H](C(C)(C)C)C1	1.0
C[C@H]1CC[C@H]([C@H](C)c2cocn2)[C@H](C(C)(C)C)C1	4.4
C[C@H]1CC[C@H]([C@@H](C)c2cocn2)[C@H](C(C)(C)C)C1	4.7

**C10H9NO2 (±0.2 kcal/mol)**

isomer	enthalpy above the lowest of these (kcal/mol)
C#CC[C@H]1C(=O)N[C@@H]1c1ccco1	0.0
C#CC[C@H]1C(=O)N[C@H]1c1ccco1	0.4

**C6H9FO2S (±0.2 kcal/mol)**

isomer	enthalpy above the lowest of these (kcal/mol)
C[S@](=O)/C=C/[C@@H](C=O)CF	0.0
C[S@](=O)/C=C/[C@H](C=O)CF	0.2
C[S@](=O)/C=C\[C@H](C=O)CF	1.0
C[S@](=O)/C=C\[C@@H](C=O)CF	1.4

**C9H15Cl (±0.2 kcal/mol)**

isomer	enthalpy above the lowest of these (kcal/mol)
C=C[C@H](CC)C[C@H](Cl)C=C	0.0
C=C[C@H](CC)C[C@@H](Cl)C=C	0.4

**C7H17OPSi (±0.2 kcal/mol)**

isomer	enthalpy above the lowest of these (kcal/mol)
CP(C)/C=C/O[Si](C)(C)C	0.0
CP(C)/C=C\O[Si](C)(C)C	1.4